Computed bonds broken and formed (gas phase, 298.15 K, bond dissociation enthalpies in kJ/mol, ±1.8 kJ/mol):

CCC#CCF + F (hydrogen fluoride) -> FCC#CCCF + [H][H] (hydrogen): ΔH 89 kJ/mol
  broken: C-H in CCC#CCF 428, F-H in F (hydrogen fluoride) 570
  formed: C-F in FCC#CCCF 474, H-H in [H][H] (hydrogen) 435